Bond dissociation enthalpies of CS(=O)(=O)c1ccnc(C(=O)O)n1 (calculated, isolated molecules, 298.15 K, machine-learned potential, ±2 kJ/mol)

| bond | radicals formed | bond dissociation enthalpy (kJ/mol) |
| --- | --- | --- |
| C-S | methyl radical ([CH3]) + O=C(O)c1nccc([S](=O)=O)n1 | 314 |
| C-S | C[S](=O)=O + O=C(O)c1n[c]ccn1 | 310 |
| C-C | CS(=O)(=O)c1ccn[c]n1 + O=[C]O | 413 |
| C-O | CS(=O)(=O)c1ccnc([C]=O)n1 + hydroxyl radical ([OH]) | 460 |
| C-H | [CH2]S(=O)(=O)c1ccnc(C(=O)O)n1 + hydrogen atom ([H]) | 439 |
| C-H | CS(=O)(=O)c1[c]cnc(C(=O)O)n1 + hydrogen atom ([H]) | 491 |
| C-H | CS(=O)(=O)c1c[c]nc(C(=O)O)n1 + hydrogen atom ([H]) | 458 |
| O-H | CS(=O)(=O)c1ccnc(C([O])=O)n1 + hydrogen atom ([H]) | 464 |